**Calculated geometry (gas phase, Å, at the energy minimum)**

**O=C(Nc1ccccc1)[C@@]1(C(=O)O[C@H]2CCNCS2)CCNCN1, C16H22N4O3S**

46
O=C(Nc1ccccc1)[C@@]1(C(=O)O[C@H]2CCNCS2)CCNCN1
H -0.147 1.288 -3.076
C -0.657 0.203 2.562
H -3.373 0.715 2.005
H 4.255 0.532 -0.824
H -2.792 1.244 -0.156
H -3.203 -0.246 4.753
H -3.683 1.665 3.446
H -1.914 -0.993 -1.012
C -1.335 2.633 -1.868
C 5.447 -1.190 -1.287
O -0.911 0.013 1.144
H 4.223 -4.157 -2.348
H -2.916 -1.656 2.221
H 2.017 0.584 -0.954
H -1.291 3.058 -0.862
C 3.029 -2.448 -1.893
N -2.659 2.045 -2.043
O 0.620 1.596 0.674
C -0.186 0.769 0.315
H -1.219 3.458 -2.570
H 2.094 -2.929 -2.123
N -3.385 -0.365 3.764
C 0.578 -0.734 -1.462
H 6.374 -3.056 -1.815
H -2.922 -2.395 3.828
H 0.380 0.508 2.681
C -3.068 0.862 3.043
H 0.755 2.110 -1.792
C -1.598 1.272 3.093
C -2.799 0.883 -1.194
C -2.660 -1.501 3.268
C 4.253 -0.498 -1.159
C 5.445 -2.514 -1.715
O 0.206 -1.843 -1.779
N -1.754 -0.098 -1.453
C 3.040 -1.122 -1.460
H -1.306 1.492 4.121
C -0.191 1.632 -2.042
H -2.761 1.744 -3.006
C -0.435 0.399 -1.160
S -0.833 -1.378 3.389
N 1.875 -0.347 -1.311
C 4.237 -3.129 -2.014
H -3.760 0.408 -1.381
H -1.445 2.180 2.504
H 6.377 -0.694 -1.050

Rotational constants (GHz): 0.320, 0.142, 0.114

**CC(=O)C/C=C\[C@@H](O)[S@](C)=O, C7H12O3S**

23
CC(=O)C/C=C\[C@@H](O)[S@](C)=O
H -3.193 -1.799 1.727
H 2.286 1.054 1.076
C -1.026 0.026 1.432
C -1.306 -1.348 0.836
O -0.414 -2.075 0.461
C -2.757 -1.735 0.730
H 1.715 -1.230 -0.791
C 0.430 0.270 1.664
H -3.309 -0.969 0.184
C 1.808 -0.599 -1.671
O 1.829 2.446 -0.894
H -1.593 0.109 2.363
H -0.124 2.207 -0.278
H 1.795 -1.205 -2.574
H 0.867 -0.203 2.534
H 2.700 0.024 -1.643
S 0.366 0.457 -1.772
O 0.564 1.332 -2.969
C 1.230 0.966 0.855
C 0.807 1.642 -0.403
H -1.459 0.760 0.748
H -2.850 -2.691 0.226
H 1.633 2.562 -1.842

Rotational constants (GHz): 1.501, 0.645, 0.555

**COCC(=O)N(C)CCl, C5H10ClNO2**

19
COCC(=O)N(C)CCl
C -2.234 0.499 0.736
H 0.393 1.245 -1.231
H 2.102 -0.732 1.148
O 1.706 -0.488 -0.871
H -1.338 1.621 -1.429
H 2.076 -2.480 -0.433
N -0.877 0.471 0.213
H -2.372 1.341 1.414
Cl -0.294 3.105 0.062
C 1.428 -1.863 -1.061
H -2.929 0.590 -0.096
C 0.080 -0.185 0.954
C 1.527 -0.098 0.471
H 1.618 -2.083 -2.106
O -0.205 -0.831 1.943
C -0.531 1.477 -0.721
H -2.418 -0.422 1.276
H 0.386 -2.095 -0.825
H 1.882 0.929 0.555

Rotational constants (GHz): 1.841, 0.948, 0.767

**CCOCN(C)c1c(C#N)nn(C#N)c1[C@@H](C)c1noc(F)c1O, C14H15FN6O3**

39
CCOCN(C)c1c(C#N)nn(C#N)c1[C@@H](C)c1noc(F)c1O
C -3.743 -1.642 -0.515
H 1.212 0.428 -1.776
N -2.804 -0.740 -0.164
H -2.414 -0.461 -3.309
N -3.073 0.164 0.809
C -1.557 -0.601 -0.732
C 1.264 0.543 0.713
H 0.209 0.902 4.487
N 0.386 -3.292 -1.428
C -0.982 0.460 -0.073
H 0.066 2.984 0.416
C 1.741 0.635 3.010
H 1.226 2.319 4.234
C 1.488 -1.397 -2.015
C 2.367 -2.404 -1.799
H 1.857 0.928 5.128
C 0.238 -2.030 -1.758
N -4.520 -2.429 -0.857
N 0.321 0.980 -0.300
C 1.227 1.233 4.295
H -0.737 0.108 -3.302
H 2.260 0.894 0.421
C -1.374 -0.770 -3.217
H 1.735 -0.459 3.054
H -1.138 -1.446 -4.036
N -1.855 2.853 2.547
C -1.967 0.887 0.872
O 0.892 1.068 1.956
H 1.263 -0.552 0.738
O 1.744 -0.124 -2.391
O 1.764 -3.538 -1.461
F 3.668 -2.452 -1.880
C -1.154 -1.484 -1.877
H -0.352 2.697 -1.289
H 1.344 2.733 -0.786
C -1.904 1.964 1.809
H -1.804 -2.361 -1.840
H 2.768 0.958 2.807
C 0.338 2.442 -0.488

Rotational constants (GHz): 0.286, 0.215, 0.151